Computed bond dissociation enthalpies of Nc1nccc(CO)n1 (gas phase, 298.15 K, machine-learned potential, ±0.02 eV)

{"bond": "C-H", "radicals_formed": "Nc1nccc([CH]O)n1 + [H] (hydrogen atom)", "bond_dissociation_enthalpy_ev": 3.452}
{"bond": "C-O", "radicals_formed": "[CH2]c1ccnc(N)n1 + [OH] (hydroxyl radical)", "bond_dissociation_enthalpy_ev": 3.711}
{"bond": "C-C", "radicals_formed": "Nc1n[c]ccn1 + [CH2]O", "bond_dissociation_enthalpy_ev": 4.220}
{"bond": "N-H", "radicals_formed": "[NH]c1nccc(CO)n1 + [H] (hydrogen atom)", "bond_dissociation_enthalpy_ev": 4.505}
{"bond": "O-H", "radicals_formed": "Nc1nccc(C[O])n1 + [H] (hydrogen atom)", "bond_dissociation_enthalpy_ev": 4.623}
{"bond": "C-H", "radicals_formed": "Nc1n[c]cc(CO)n1 + [H] (hydrogen atom)", "bond_dissociation_enthalpy_ev": 4.649}
{"bond": "C-N", "radicals_formed": "[NH2] (amino radical) + OCc1ccn[c]n1", "bond_dissociation_enthalpy_ev": 4.852}
{"bond": "C-H", "radicals_formed": "Nc1nc[c]c(CO)n1 + [H] (hydrogen atom)", "bond_dissociation_enthalpy_ev": 5.031}